Computed conformers of CO[C@H](C=O)/C=C/[C@@H]1CO1 (isolated molecules, atoms numbered as in the SMILES, hydrogens last, ±0.1 kcal/mol)

conformer: shape | relative energy (kcal/mol)
- 1: C1-O2-C3-C4 -72°; O2-C3-C4-O5 145°; O2-C3-C6-C7 7°; C6-C7-C8-C9 69° | 0.00
- 2: C1-O2-C3-C4 -172°; O2-C3-C4-O5 167°; O2-C3-C6-C7 -134°; C6-C7-C8-C9 68° | 0.34
- 3: C1-O2-C3-C4 -160°; O2-C3-C4-O5 153°; O2-C3-C6-C7 14°; C6-C7-C8-C9 70° | 0.44
- 4: C1-O2-C3-C4 -70°; O2-C3-C4-O5 139°; O2-C3-C6-C7 -135°; C6-C7-C8-C9 71° | 1.08
- 5: C1-O2-C3-C4 -73°; O2-C3-C4-O5 151°; O2-C3-C6-C7 5°; C6-C7-C8-C9 -38° | 1.81